# Reaction energies (calculated, isolated molecules, 298.15 K, from a machine-learned potential, ±0.6 kcal/mol)

| reaction | reaction enthalpy (kcal/mol) | ΔG (kcal/mol) |
| --- | --- | --- |
| CCC(=O)C=CCOC + hydrogen chloride (Cl) = CCC(=O)C(Cl)CCOC | -13.1 | -1.7 |
| CCC(=O)C=CCOC + chlorine (ClCl) = COCC=CC(=O)CCCl + hydrogen chloride (Cl) | -27.1 | -26.7 |
| CCC(=O)C=CCOC + hydrogen chloride (Cl) = CCC(=O)CC(Cl)COC | -14.3 | -3.2 |
| CCC(=O)C=CCOC + hydrogen ([H][H]) = CCC(O)C=CCOC | -11.5 | -2.7 |